# Isomers, calculated (isolated molecules, 298.15 K)

## C7H14O (±0.18 kcal/mol)

isomer: ΔH relative to the lowest isomer listed (kcal/mol)
- CC(C)[C@@H]1C[C@H]1CO: 0.0
- CC(C)[C@@H]1C[C@@H]1CO: 1.9

## C6H14N2 (±0.18 kcal/mol)

- CC(C)(C)C/N=C/N: 0.0
- CC(C)(C)C/N=C\N: 1.3

## C5H11NS2 (±0.4 kcal/mol)

- C=CCSSCCN: 0.0
- CSN1CC[C@@H](S)C1: 2.7

## C5H12NO2PSi (±0.2 kcal/mol)

- CP(C)CC(=O)O/N=C\[SiH3]: 0.0
- CP(C)CC(=O)O/N=C/[SiH3]: 0.3

## C15H9N5O3 (±0.3 kcal/mol)

- N#Cc1cnoc1/N=C/c1coc(NC(=O)c2ccccc2)n1: 0.0
- N#Cc1cnoc1/N=C\c1coc(NC(=O)c2ccccc2)n1: 2.3

## C7H10FN5O (±0.2 kcal/mol)

- CC(=O)NC/C(=C\F)n1cnnc1N: 0.0
- CC(=O)NC/C(=C/F)n1cnnc1N: 0.7

## C14H33NO2S2Si2 (±0.3 kcal/mol)

- CSC[Si](C)(C)[C@@H]1CCCC[C@@H]1[Si@@](C)(CN)CS(C)(=O)=O: 0.0
- CSC[Si](C)(C)[C@@H]1CCCC[C@@H]1[Si@](C)(CN)CS(C)(=O)=O: 0.1
- CSC[Si](C)(C)[C@@H]1CCCC[C@H]1[Si@](C)(CN)CS(C)(=O)=O: 1.7
- CSC[Si](C)(C)[C@@H]1CCCC[C@H]1[Si@@](C)(CN)CS(C)(=O)=O: 2.3

## C11H20N2O2S (±0.7 kcal/mol)

- CC(=O)N[C@@H]1NCO[C@@H]2CCSCCC[C@H]12: 0.0
- O[C@@H]([C@@H]1CCSC1)[C@@H]1OCN[C@@H]2NCC[C@@H]21: 11.5
- O[C@@H]([C@H]1NCCO1)[C@@]12CCCN[C@H]1CCS2: 13.9
- NS(=O)(=O)[C@@H]1CC[C@@H]2[C@H]3CCN[C@H]3[C@H]2CC1: 18.4
- O=S(=O)(N[C@@H]1CCC[C@@H]2CN[C@@H]21)C1CCC1: 38.8
- OC/C=C/[C@@]12CCNC[C@@H]1CCS[C@H]2NO: 56.3